Computed conformers of CC/C=N\CBr (isolated molecules, atoms numbered as in the SMILES, hydrogens last, machine-learned potential, ±0.004 eV)

conformer: shape, relative energy (eV)
1: C1-C2-C3-N4 -117°; C3-N4-C5-Br6 75°, 0.000
2: C1-C2-C3-N4 104°; C3-N4-C5-Br6 -174°, 0.105